Computed forces (±0.2 kcal/mol/Å), one bond to hydrogen stretched or pressed. Atoms in the order of the SMILES, hydrogens last

molecule	bond	relaxed length (Å)	length (Å)	force on H, away from its neighbour (kcal/mol/Å)	energy above the relaxed shape (kcal/mol)
c1ccc(COCOCC2CC2)cc1	C2–H16	1.081	0.995	90.2	3.6
N=C(CF)OCc1ccccc1	C12–H22	1.079	1.296	-97.3	12.8
O=C([SiH3])CCC(=O)C1CC1	Si3–H13	1.478	1.775	-65.4	12.0
OCC[C@H]1N[C@H]1CCl	C7–H17	1.085	1.193	-62.6	3.8